Bonds broken and formed, computed (isolated molecules, 298.15 K, bond dissociation enthalpies in kJ/mol, ±2 kJ/mol):

C#CCCCCCOC + hydrogen chloride, Cl -> C#CCC(Cl)CCCOC + hydrogen, [H][H]: ΔH 52.6 kJ/mol
  broken: C-H in C#CCCCCCOC 419.3, Cl-H in hydrogen chloride, Cl 431.1
  formed: C-Cl in C#CCC(Cl)CCCOC 362.4, H-H in hydrogen, [H][H] 435.4

NCc1nc(F)cs1 + chloromethane, CCl -> fluoromethane, CF + NCc1nc(Cl)cs1: ΔH 14.6 kJ/mol
  broken: F-C in NCc1nc(F)cs1 531.3, C-Cl in chloromethane, CCl 349.7
  formed: F-C in fluoromethane, CF 461.5, C-Cl in NCc1nc(Cl)cs1 404.9

CCCSCC(=O)OC + hydrogen chloride, Cl -> COC(=O)CSCCCl + methane, C: ΔH 14.8 kJ/mol
  broken: C-C in CCCSCC(=O)OC 374.1, Cl-H in hydrogen chloride, Cl 431.1
  formed: C-Cl in COC(=O)CSCCCl 352.4, C-H in methane, C 438.0

Cc1nc(O)co1 + hydrogen fluoride, F -> Cc1nc(F)co1 + water, O: ΔH 24.9 kJ/mol
  broken: C-O in Cc1nc(O)co1 492.5, F-H in hydrogen fluoride, F 570.3
  formed: C-F in Cc1nc(F)co1 541.5, O-H in water, O 496.4

OC(S)CBr + chloromethane, CCl -> bromoethane, CCBr + OC(S)Cl: ΔH -4.0 kJ/mol
  broken: C-C in OC(S)CBr 349.8, C-Cl in chloromethane, CCl 349.7
  formed: C-C in bromoethane, CCBr 377.6, C-Cl in OC(S)Cl 325.9

N#CCCS(=O)(=O)O + chlorine, ClCl -> N#CCCl + O=S(=O)(O)CCl: ΔH -42.7 kJ/mol
  broken: C-C in N#CCCS(=O)(=O)O 355.3, Cl-Cl in chlorine, ClCl 242.0
  formed: C-Cl in N#CCCl 297.3, C-Cl in O=S(=O)(O)CCl 342.7